Calculated bond strengths (isolated molecules, 298.15 K, machine-learned potential, ±0.4 kcal/mol)

**Nc1[nH]ncc1O**

bond: radicals formed; bond dissociation enthalpy (kcal/mol)
- O-H: Nc1[nH]ncc1[O] + hydrogen atom, [H]; 74.2
- N-H: [NH]c1[nH]ncc1O + hydrogen atom, [H]; 80.5
- N-H: NC1=C(O)C=N[N]1 + hydrogen atom, [H]; 87.5
- C-N: amino radical, [NH2] + Oc1[c][nH]nc1; 109.7
- C-O: Nc1[c]cn[nH]1 + hydroxyl radical, [OH]; 112.7
- C-H: Nc1[nH]n[c]c1O + hydrogen atom, [H]; 116.6

**CSCSSC**

- C-S: [CH2]SC + CS[S]; 52.0
- C-S: CSCS[S] + methyl radical, [CH3]; 59.6
- S-S: CSC[S] + C[S]; 64.9
- C-S: C[S] + [CH2]SSC; 68.1
- C-S: methyl radical, [CH3] + CSSC[S]; 74.4
- C-H: CS[CH]SSC + hydrogen atom, [H]; 89.9
- C-H: [CH2]SCSSC + hydrogen atom, [H]; 94.4
- C-H: [CH2]SSCSC + hydrogen atom, [H]; 96.0

**CC(C)(C)CSCO**

- C-S: CC(C)(C)C[S] + [CH2]O; 71.4
- C-S: [CH2]C(C)(C)C + OC[S]; 75.1
- C-C: tert-butyl radical, C[C](C)C + [CH2]SCO; 80.6
- C-C: methyl radical, [CH3] + C[C](C)CSCO; 85.6
- C-O: [CH2]SCC(C)(C)C + hydroxyl radical, [OH]; 88.2
- C-H: CC(C)(C)CS[CH]O + hydrogen atom, [H]; 92.6
- C-H: CC(C)(C)[CH]SCO + hydrogen atom, [H]; 94.3
- C-H: [CH2]C(C)(C)CSCO + hydrogen atom, [H]; 102.7
- O-H: CC(C)(C)CSC[O] + hydrogen atom, [H]; 104.3

**C=CCC(CC#N)=NO**

- N-O: C=CCC(=[N])CC#N + hydroxyl radical, [OH]; 62.9
- C-H: C=CCC([CH]C#N)=NO + hydrogen atom, [H]; 83.0
- C-H: C=C[CH]C(CC#N)=NO + hydrogen atom, [H]; 85.0
- C-C: allyl radical, [CH2]C=C + N#CC[C]=NO; 85.5
- O-H: C=CCC(CC#N)=N[O] + hydrogen atom, [H]; 86.1
- C-C: vinyl radical, [CH]=C + [CH2]C(CC#N)=NO; 87.1
- C-C: C=CC[C]=NO + [CH2]C#N; 89.5
- C-C: [CH2]C(CC=C)=NO + [C]#N; 107.1
- C-H: C=[C]CC(CC#N)=NO + hydrogen atom, [H]; 108.7
- C-H: [CH]=CCC(CC#N)=NO + hydrogen atom, [H]; 111.9